# Enthalpies of isomers of C13H18N6O2 (computed, isolated molecules, 298.15 K, machine-learned potential, ±0.3 kcal/mol)

isomer: enthalpy above the lowest of these (kcal/mol)
C#C[C@]1(/C=N/O)CCc2nccc(N)c2C[C@](O)(NN)N1: 3.0
C#C[C@]1(/C=N\O)CCc2nccc(N)c2C[C@](O)(NN)N1: 0.0
C#C[C@]1(/C=N\O)CCc2nccc(N)c2C[C@@](O)(NN)N1: 5.0
C#C[C@]1(/C=N/O)CCc2nccc(N)c2C[C@@](O)(NN)N1: 2.4